## Tautomers, calculated (gas phase, 298.15 K, ±0.016 to 0.04 eV)

tautomer A: tautomer B, ΔH (A to B) (eV), ΔG (A to B) (eV)
ON=Cc1ccnc2ccc(NCc3ccccc3)nc12: ON=C=C1C=CNc2ccc(NCc3ccccc3)nc21, 1.487, 1.449
ON=Cc1ccnc2ccc(NCc3ccccc3)nc12: O=NCc1ccnc2ccc(NCc3ccccc3)nc12, 0.732, 0.730
ON=Cc1ccnc2ccc(NCc3ccccc3)nc12: O=NCc1ccnc2ccc(=NCc3ccccc3)[nH]c12, 1.166, 1.189
ON=Cc1ccnc2ccc(NCc3ccccc3)nc12: ON=C=C1CC=Nc2ccc(NCc3ccccc3)nc21, 1.753, 1.707
ON=Cc1ccncc1Cc1ccccn1: ON=C=C1C=CNC=C1C=C1C=CC=CN1, 2.358, 2.291
ON=Cc1ccncc1Cc1ccccn1: O=NC=C1C=CNC=C1C=C1C=CC=CN1, 1.733, 1.739
ON=Cc1ccncc1Cc1ccccn1: O=NCc1ccncc1C=C1C=CC=CN1, 1.434, 1.435
ON=Cc1ccncc1Cc1ccccn1: ON=Cc1ccncc1C=C1C=CC=CN1, 0.730, 0.727
ON=Cc1ccnnc1: O=NCc1ccnnc1, 0.796, 0.772
ON=Cc1ccnnc1: O=NC=C1C=CNN=C1, 0.749, 0.764
ON=Cc1ccnnc1: ON=C=C1C=CNN=C1, 1.270, 1.215
ON=Cc1ccns1: O=NCc1ccns1, 0.867, 0.818
ON=Cc1ccns1: ON=C=C1C=CNS1, 2.051, 1.988
ON=Cc1ccns1: O=NC=C1C=CNS1, 1.377, 1.350
ON=Cc1ccoc1: O=NCc1ccoc1, 0.814, 0.768
ON=Cc1ccsn1: O=NCc1ccsn1, 0.803, 0.775
ON=Cc1ccsn1: O=NC=C1C=CSN1, 1.323, 1.318
ON=Cc1ccsn1: ON=C=C1C=CSN1, 2.171, 2.115
ON=Cc1cnc[nH]1: ONC=C1C=NC=N1, 0.645, 0.662
ON=Cc1cnc[nH]1: O=NCc1cnc[nH]1, 0.919, 0.871
ON=Cc1cnc[nH]1: O=NCc1c[nH]cn1, 0.889, 0.839
ON=Cc1cnc[nH]1: ON=Cc1c[nH]cn1, 0.049, 0.047
ON=Cc1cncnc1CCCc1ccnc2ncnnc12: O=NCc1cncnc1CCCc1ccnc2ncnnc12, 0.711, 0.694
ON=Cc1cncnc1CCCc1ccnc2ncnnc12: ON=CC1=CN=CNC1=CCCc1ccnc2ncnnc12, 0.496, 0.504
ON=Cc1cncnc1CCCc1ccnc2ncnnc12: O=NCC1=CNC=NC1=CCCc1ccnc2ncnnc12, 1.375, 1.349
ON=Cc1cncnc1CCCc1ccnc2ncnnc12: ONC=c1cncnc1=CCCc1ccnc2ncnnc12, 1.169, 1.204
ON=Cc1cnco1: O=NCc1cnco1, 0.801, 0.755
ON=Cc1cncs1: O=NCc1cncs1, 0.843, 0.801
ON=Cc1cnno1: O=NC=C1C=NNO1, 1.531, 1.532
ON=Cc1cnno1: O=NCc1cnno1, 0.784, 0.733
ON=Cc1cnno1: ON=C=C1C=NNO1, 2.175, 2.132
ON=Cc1cnoc1: O=NCc1cnoc1, 0.843, 0.797